Torsional profiles, calculated (isolated molecules, the rest relaxed at each angle, atoms numbered as in the SMILES, hydrogens last, from a machine-learned potential, ±0.4 kJ/mol)

C#CCc1ccccc1

C2-C3-C4-C5 angle (degrees)  torsional energy (kJ/mol)
0                            0.0
30                           0.4
60                           1.5
90                           2.1
120                          1.5
150                          0.4
180                          0.0
210                          0.4
240                          1.5
270                          2.1
300                          1.5
330                          0.4

C/N=C/C(=O)O

N2-C3-C4-O5 angle (degrees)  torsional energy (kJ/mol)
0                            4.8
30                           7.1
60                           12.8
90                           15.7
120                          10.0
150                          2.8
180                          0.0
210                          2.8
240                          10.0
270                          15.7
300                          12.8
330                          7.1

C/C(O)=C/N

C1-C2-O3-H9 angle (degrees)  torsional energy (kJ/mol)
0                            12.3
30                           12.6
60                           15.4
90                           18.3
120                          17.5
150                          10.4
180                          0.0
210                          10.4
240                          17.5
270                          18.3
300                          15.4
330                          12.6

C[C@@H](S)N=O

C1-C2-N4-O5 angle (degrees)  torsional energy (kJ/mol)
0                            2.4
30                           9.3
60                           10.0
90                           4.1
120                          0.0
150                          2.7
180                          9.3
210                          7.9
240                          2.9
270                          2.8
300                          5.0
330                          2.0

CS/C=C(/C)O

C1-S2-C3-C4 angle (degrees)  torsional energy (kJ/mol)
0                            35.1
30                           26.7
60                           8.5
90                           0.6
120                          1.3
150                          9.3
180                          18.1
210                          9.3
240                          1.3
270                          0.6
300                          8.5
330                          26.7